Distorted molecules: calculated positions (Å) and forces (eV/Å, ±0.009); atoms in the order of the SMILES, hydrogens last

## CC(=O)[C@H]1CC[C@@H](S(C)(=O)=O)CC1

Energy above the relaxed shape: 5.892 eV

atom x y z Fx Fy Fz
C1 2.868 2.266 -0.807 3.240 -0.431 -0.089
C2 2.144 1.069 -1.395 -14.537 27.504 13.224
O3 2.557 0.234 -1.765 13.243 -26.847 -12.294
C4 0.548 1.292 -1.125 1.103 0.239 -0.518
C5 -0.053 0.046 -1.669 -3.715 -0.979 -3.217
C6 -0.384 -1.068 -0.715 -0.193 2.471 0.997
C7 -1.303 -0.438 0.361 -4.546 -5.892 -1.003
S8 -1.216 -1.415 1.848 1.378 -1.338 -0.381
C9 -1.391 -3.128 1.496 -2.211 -0.237 -6.143
O10 -2.143 -1.013 2.798 -3.631 1.092 1.486
O11 0.085 -1.403 2.362 3.814 0.633 0.336
C12 -1.197 0.943 0.612 1.672 4.839 3.001
C13 0.274 1.445 0.413 -3.954 0.993 -4.685
H14 2.762 2.308 0.306 0.226 -0.218 -0.952
H15 4.006 2.053 -1.127 -2.304 1.067 0.987
H16 2.477 3.199 -1.199 0.155 0.108 -0.174
H17 0.134 2.191 -1.699 0.786 -1.040 0.895
H18 -1.040 0.216 -2.221 0.421 0.636 1.167
H19 0.334 -0.383 -2.605 1.440 0.228 0.633
H20 0.524 -1.300 -0.217 0.790 -1.146 0.377
H21 -0.910 -1.844 -1.212 0.074 -0.974 -0.245
H22 -2.527 -0.726 0.078 3.197 0.878 0.464
H23 -2.455 -3.331 0.941 2.432 0.312 1.554
H24 -0.583 -3.513 0.759 -1.253 1.012 1.162
H25 -1.281 -3.679 2.350 -0.025 -0.953 2.427
H26 -1.844 1.441 -0.077 -0.424 0.755 -0.184
H27 -1.399 1.313 1.704 -0.455 -1.142 -1.915
H28 0.395 2.437 0.721 -0.032 1.510 0.365
H29 0.814 0.876 0.997 3.312 -3.079 2.724

## CC(=O)OC1=C[C@@H](C)C1

Energy above the relaxed shape: 5.531 eV

atom x y z Fx Fy Fz
C1 1.700 -1.841 2.670 -2.901 -2.421 -0.336
C2 0.593 -1.030 1.988 3.663 -1.982 -1.163
O3 -0.217 -0.330 2.456 -1.213 0.684 0.898
O4 0.824 -1.168 0.572 -0.506 0.233 3.320
C5 0.007 -0.300 -0.038 10.666 -5.934 -7.097
C6 -0.972 0.330 0.174 -8.009 7.176 -4.231
C7 -1.233 0.772 -1.435 2.684 -2.047 0.751
C8 -1.208 2.301 -2.013 11.621 -10.284 -3.771
C9 0.231 -0.176 -1.649 -5.374 -2.777 2.834
H10 1.676 -1.687 3.763 -0.600 -1.006 -0.471
H11 2.623 -1.490 2.430 2.536 1.309 -1.318
H12 1.670 -2.935 2.146 -0.076 2.356 2.010
H13 -1.678 0.781 0.662 -3.180 1.349 4.158
H14 -1.969 0.036 -1.764 -0.527 0.816 -0.337
H15 -0.243 2.540 -1.530 -0.393 0.804 -0.434
H16 -1.881 2.711 -1.611 -9.788 6.475 4.258
H17 -0.958 2.057 -3.082 -1.184 1.328 0.837
H18 0.040 -1.267 -2.105 0.149 2.404 0.768
H19 1.006 0.225 -2.174 2.431 1.513 -0.675

## COC(=O)c1ccc(C(F)F)cc1

Energy above the relaxed shape: 0.389 eV

atom x y z Fx Fy Fz
C1 -1.236 -2.139 -3.327 -0.018 0.031 -0.002
O2 -0.512 -1.414 -2.325 -0.016 0.014 0.036
C3 -1.260 -1.013 -1.287 0.177 -0.043 -0.135
O4 -2.441 -1.239 -1.192 0.078 0.053 0.048
C5 -0.469 -0.264 -0.274 -2.129 0.109 1.037
C6 0.849 -0.006 -0.332 3.082 -2.470 -5.644
C7 1.595 0.656 0.557 0.497 1.302 2.136
C8 0.923 1.141 1.675 0.168 0.256 0.415
C9 1.684 1.856 2.755 -0.102 0.004 0.004
F10 0.899 2.788 3.354 0.010 0.012 0.019
F11 2.757 2.503 2.234 0.017 0.002 -0.019
C12 -0.445 0.922 1.821 0.016 0.026 0.032
C13 -1.139 0.223 0.847 -0.479 -0.058 0.089
H14 -2.027 -1.519 -3.740 0.009 -0.009 0.002
H15 -0.506 -2.389 -4.087 0.008 -0.003 -0.005
H16 -1.673 -3.036 -2.900 -0.002 -0.014 0.009
H17 1.411 -0.416 -1.293 -1.214 0.878 2.070
H18 2.654 0.836 0.447 -0.100 -0.102 -0.155
H19 2.052 1.189 3.534 0.010 -0.012 0.016
H20 -0.962 1.311 2.687 0.010 -0.008 -0.014
H21 -2.201 0.045 0.934 -0.020 0.027 0.060

## C=Cc1ccc(C(=O)O)cc1

Energy above the relaxed shape: 1.816 eV

atom x y z Fx Fy Fz
C1 1.818 -2.895 -1.250 -1.912 0.086 0.160
C2 1.969 -1.660 -0.779 2.289 1.091 -0.446
C3 0.905 -0.730 -0.459 -0.464 2.692 2.975
C4 1.263 0.603 0.111 -7.762 -5.850 -2.596
C5 0.265 1.441 0.490 2.420 3.831 2.010
C6 -1.042 1.140 0.560 -1.811 -3.430 -2.510
C7 -2.110 2.026 0.922 -1.505 1.190 1.750
O8 -3.298 1.801 0.978 0.023 -0.808 -0.747
O9 -1.685 3.197 1.406 7.391 -3.547 -2.388
C10 -1.436 -0.157 0.021 -0.054 2.045 1.844
C11 -0.478 -1.057 -0.330 0.882 -1.754 -1.930
H12 0.784 -3.296 -1.345 1.086 0.066 -0.069
H13 2.651 -3.467 -1.547 0.615 -0.696 -0.186
H14 3.055 -1.238 -0.719 -2.087 -0.699 -0.002
H15 2.166 0.837 0.143 7.715 2.183 0.276
H16 0.637 2.450 0.896 -0.882 -1.472 -0.657
H17 -2.348 3.674 1.656 -6.399 4.230 2.259
H18 -2.491 -0.396 0.075 0.140 -0.137 -0.173
H19 -0.812 -2.065 -0.685 0.316 0.977 0.430

## O=[N+]([O-])c1ccc([C@H]2C=C[C@H](CCl)C=C2)cc1

Energy above the relaxed shape: 2.227 eV

atom x y z Fx Fy Fz
O1 -3.640 2.222 -3.637 -0.973 1.264 1.122
N2 -2.714 1.560 -4.047 -1.082 0.383 5.626
O3 -2.581 1.279 -5.141 1.617 -1.851 -7.163
C4 -1.835 0.969 -3.041 1.130 0.878 1.558
C5 -0.800 0.142 -3.419 0.600 -1.007 -1.004
C6 0.098 -0.443 -2.470 -1.865 1.936 -0.526
C7 -0.020 -0.099 -1.127 -1.081 0.272 -1.043
C8 0.854 -0.660 -0.078 1.055 0.097 0.657
C9 1.586 0.429 0.700 0.828 0.704 -5.148
C10 1.586 0.658 1.954 -2.121 -2.973 2.988
C11 0.871 -0.372 2.873 -1.413 6.973 1.451
C12 1.778 -0.921 3.833 -0.213 -2.408 4.382
Cl13 2.615 0.218 5.026 -0.742 -0.419 -0.988
C14 0.076 -1.278 2.184 -2.307 -5.751 -4.373
C15 0.079 -1.550 0.790 1.111 2.666 5.321
C16 -1.095 0.726 -0.773 -0.723 2.328 0.607
C17 -1.934 1.396 -1.701 -0.227 -2.063 0.158
H18 -0.720 -0.063 -4.513 0.106 -0.002 1.133
H19 0.876 -1.044 -2.824 1.011 -0.874 -0.381
H20 1.619 -1.286 -0.525 0.285 -0.010 -0.517
H21 2.162 1.101 0.002 -0.617 -0.574 0.824
H22 2.076 1.398 2.458 1.326 1.938 0.868
H23 0.092 0.255 3.573 1.515 -0.943 -1.474
H24 2.545 -1.459 3.395 1.720 -0.873 -0.934
H25 1.230 -1.697 4.516 0.897 1.490 -1.083
H26 -0.456 -2.079 2.778 0.419 1.137 -0.433
H27 -0.441 -2.333 0.374 -1.281 -1.601 -0.684
H28 -1.242 1.085 0.274 0.377 -0.765 -0.785
H29 -2.803 1.971 -1.369 0.645 0.046 -0.162

## C=C(C)[C@@H]1CC[C@H](C(F)(F)F)C1=O

Energy above the relaxed shape: 6.027 eV

atom x y z Fx Fy Fz
C1 -1.798 -0.123 -1.464 -7.864 -0.381 -1.062
C2 -0.882 0.713 -1.301 5.903 1.730 0.589
C3 -0.912 2.148 -1.499 -5.084 -1.119 -6.829
C4 0.557 0.163 -0.959 -0.066 3.359 -1.389
C5 0.752 -1.245 -0.847 1.642 -6.167 -2.173
C6 0.368 -1.637 0.652 -0.598 -0.182 -3.437
C7 0.969 -0.439 1.312 2.632 -4.692 2.774
C8 0.356 -0.424 2.668 0.440 16.276 -6.887
F9 -0.021 -1.186 3.399 -0.159 -13.387 10.072
F10 -0.954 0.082 2.427 -0.551 2.722 -2.047
F11 1.023 0.687 3.403 -0.866 -2.369 -0.989
C12 1.043 0.657 0.341 -1.718 4.983 4.436
O13 1.270 1.812 0.795 -0.148 -2.746 -2.621
H14 -2.961 0.296 -1.663 3.328 -1.339 0.342
H15 -1.679 -1.137 -1.316 0.003 -1.871 0.156
H16 -0.320 2.493 -2.361 0.179 -0.364 0.389
H17 -0.642 2.609 -0.705 1.545 3.490 5.209
H18 -2.061 2.421 -1.884 2.848 -0.397 1.430
H19 1.328 0.649 -1.550 -0.398 0.017 -1.287
H20 0.241 -1.990 -1.633 0.644 2.019 1.611
H21 1.920 -1.501 -1.155 -2.625 0.570 1.426
H22 0.857 -2.594 0.848 -0.579 0.136 0.461
H23 -0.789 -1.625 0.692 1.996 -0.296 0.296
H24 2.042 -0.678 1.552 -0.504 0.007 -0.465